Calculated heats of reaction (isolated molecules, 298.15 K, ±2 to 5 kJ/mol)

reaction: type; ΔH (kJ/mol); ΔG (kJ/mol)
- O=C(O)c1conn1 + methane (C) → Cc1conn1 + formic acid (O=CO): exchange of groups with methane; 19; 10
- O=C(O)c1n[nH]cc1C=C(C=NO)Sc1cccc(S)c1 + methylamine (CN) → CNC(=O)c1n[nH]cc1C=C(C=NO)Sc1cccc(S)c1 + water (O): condensation of the acid with methylamine; -40; -40
- O=C(O)c1nc(S(=O)(=O)c2nnc[nH]2)n[nH]1 + methylamine (CN) → CNC(=O)c1nc(S(=O)(=O)c2nnc[nH]2)n[nH]1 + water (O): condensation of the acid with methylamine; -57; -55
- O=C(O)c1nc[nH]c1CCCC1CCCCN1 + chlorine (ClCl) → O=C(O)c1nc[nH]c1CCC(Cl)C1CCCCN1 + hydrogen chloride (Cl): chlorination of a saturated carbon; -123; -123
- O=C(O)c1ncc2c(O)onc2n1 + methanol (CO) → COC(=O)c1ncc2c(O)onc2n1 + water (O): esterification with methanol; -11; -7
- O=C(O)c1ncn[nH]1 → c1nc[nH]n1 + carbon dioxide (O=C=O): loss of carbon dioxide; -23; -68